Geometry and vibrations, calculated (gas phase, Å, at the energy minimum)

**CO[C@@H]1NC[C@](C)(Cl)[C@](Cl)(CN)O1, C7H14Cl2N2O2**

27
C7H14Cl2N2O2
C -0.548 3.383 -0.879
H -2.197 -1.314 0.270
C -0.288 -0.441 0.555
C 0.558 -1.461 -0.247
H 2.226 -1.412 -1.600
C -1.609 -0.973 1.119
N -2.390 -0.015 1.869
H -2.588 0.789 1.289
C 0.555 1.331 -0.832
C 1.042 -2.661 0.541
H 0.184 3.818 -0.196
H 0.743 0.204 -2.457
H -1.861 0.319 2.664
O 0.033 2.320 -1.619
H 2.426 -0.433 -0.145
H 0.215 -3.203 0.993
H -1.414 3.042 -0.314
Cl 0.739 0.045 2.021
Cl -0.502 -2.082 -1.580
O -0.575 0.680 -0.188
H -1.394 -1.832 1.750
H 1.183 1.722 -0.024
C 1.719 -0.728 -0.923
H 1.563 -3.338 -0.134
N 1.308 0.456 -1.654
H -0.854 4.129 -1.605
H 1.727 -2.345 1.325

Frequencies (harmonic, cm-1): 63, 89, 109, 125, 158, 173, 185, 215, 228, 251, 278, 292, 307, 325, 341, 368, 381, 429, 464, 526, 535, 570, 626, 656, 666, 811, 849, 899, 924, 927, 957, 969, 1035, 1078, 1085, 1135, 1150, 1163, 1174, 1186, 1192, 1215, 1248, 1255, 1273, 1326, 1378, 1386, 1390, 1408, 1414, 1422, 1478, 1482, 1483, 1499, 1500, 1503, 1518, 1526, 1674, 3028, 3033, 3057, 3060, 3081, 3106, 3121, 3135, 3140, 3151, 3163, 3508, 3520, 3592
Zero-point energy: 586 kJ/mol
Entropy at 298.15 K (vibrations below 60 cm^-1 counted as 60): 487.2 J/(mol K)
Rotational constants (GHz): 0.729, 0.585, 0.472

**CO[C@@H]1NC[C@@H](P(C)C)[C@@H](C(N)=O)N1, C8H18N3O2P**

32
C8H18N3O2P
H 0.553 1.378 -0.969
H -1.786 0.422 -1.054
H 2.499 2.327 -1.839
N -1.512 -0.280 -0.374
O -3.121 0.663 1.037
H 2.842 2.817 -0.168
H -4.985 -0.058 1.298
H -1.543 -0.475 1.680
H -3.711 -1.070 2.012
H 3.843 -0.457 -2.230
H 4.125 2.126 -1.153
H 0.682 0.445 1.916
O 1.427 -2.121 0.515
H 2.179 -0.070 -2.685
C 0.417 1.179 1.140
C -1.781 0.301 0.932
C 0.808 0.618 -0.222
H -3.965 -1.065 0.249
C 3.058 2.073 -0.936
N -1.011 1.501 1.134
P 2.659 0.384 -0.306
H 0.048 -0.837 -1.613
N -0.748 -2.729 0.366
H -1.290 1.920 2.013
C -0.085 -0.586 -0.557
C 0.282 -1.874 0.182
H 0.975 2.091 1.347
H -0.561 -3.633 0.759
C -3.985 -0.453 1.152
H -1.663 -2.469 0.046
C 2.804 -0.510 -1.905
H 2.545 -1.558 -1.767

Frequencies (harmonic, cm-1): 40, 63, 90, 96, 124, 128, 153, 186, 192, 222, 232, 253, 273, 281, 295, 297, 332, 350, 393, 457, 500, 521, 546, 573, 640, 679, 684, 707, 722, 793, 826, 836, 868, 877, 893, 923, 959, 962, 1016, 1030, 1075, 1098, 1101, 1128, 1154, 1158, 1180, 1186, 1214, 1233, 1266, 1308, 1310, 1326, 1329, 1338, 1351, 1386, 1400, 1422, 1463, 1467, 1471, 1476, 1479, 1488, 1498, 1502, 1512, 1524, 1590, 1761, 2914, 2965, 3008, 3012, 3017, 3019, 3048, 3082, 3089, 3104, 3105, 3117, 3139, 3150, 3496, 3524, 3590, 3739
Zero-point energy: 720 kJ/mol
Entropy at 298.15 K (vibrations below 60 cm^-1 counted as 60): 524.7 J/(mol K)
Rotational constants (GHz): 1.043, 0.414, 0.332

**CO[C@@H]1NC[C@@H](P(C)C)[C@H](C(N)=O)N1, C8H18N3O2P**

32
C8H18N3O2P
H -1.859 1.858 0.150
H -0.543 0.796 1.936
H -1.730 -2.628 -0.787
H 0.064 1.107 -1.889
H 0.111 2.989 1.038
H 2.082 -2.223 3.313
N -0.764 0.938 -1.323
H -3.084 3.328 -1.134
N 0.215 2.157 0.471
H -0.909 -3.264 -2.176
H 2.659 -0.808 2.417
H 1.195 1.119 1.973
P 0.636 -1.820 1.432
O -1.012 3.251 -1.092
H 2.765 -2.234 0.281
C 1.770 -1.319 2.789
H -2.320 2.614 -2.573
C 0.348 0.970 1.307
H 1.511 -0.124 -0.124
C -2.226 3.385 -1.810
H -2.201 4.366 -2.276
C 1.843 -2.794 0.445
C -0.922 2.043 -0.410
N -1.087 -2.503 -1.546
O 0.537 -1.251 -2.495
H 1.258 -0.680 3.506
H 2.074 -3.712 0.984
C -0.321 -1.391 -1.644
H -1.506 -0.533 -0.063
C 0.573 -0.256 0.424
H 1.422 -3.063 -0.521
C -0.578 -0.316 -0.603

Frequencies (harmonic, cm-1): 29, 57, 82, 97, 111, 132, 148, 177, 186, 197, 216, 235, 251, 261, 286, 292, 310, 341, 354, 421, 469, 527, 562, 578, 602, 649, 692, 726, 762, 790, 831, 837, 877, 888, 907, 926, 969, 975, 1022, 1043, 1069, 1092, 1115, 1138, 1153, 1165, 1187, 1190, 1222, 1231, 1251, 1282, 1310, 1319, 1334, 1347, 1360, 1389, 1403, 1437, 1464, 1466, 1470, 1478, 1482, 1484, 1495, 1498, 1512, 1525, 1630, 1768, 2881, 2919, 3014, 3024, 3026, 3032, 3042, 3097, 3105, 3112, 3115, 3130, 3145, 3152, 3486, 3526, 3600, 3742
Zero-point energy: 719 kJ/mol
Entropy at 298.15 K (vibrations below 60 cm^-1 counted as 60): 533.1 J/(mol K)
Rotational constants (GHz): 0.909, 0.421, 0.316

**CO[C@@H]1NC[C@@H](S[C@@H](B(O)OC(C)(C)C)c2ccccn2)CO1, C15H25BN2O4S**

48
C15H25BN2O4S
H -2.641 3.686 -1.412
H -3.793 3.619 0.806
H -0.099 -3.247 -3.038
H -5.929 1.849 -1.700
H 2.113 -1.517 -0.279
H -5.381 3.646 0.019
H -1.236 -0.067 1.109
N 3.673 0.918 2.221
H -4.705 0.652 -2.148
C 2.631 -0.641 0.103
C -0.983 -0.126 0.051
C -5.096 1.252 -1.331
C 6.306 -1.400 1.630
H 3.066 -0.099 -0.747
H 3.375 0.459 3.074
C -4.022 2.168 -0.765
H 2.901 2.064 0.669
H 0.477 -5.027 -1.404
N -0.530 -1.827 -1.620
H 5.817 -2.314 1.298
C -0.618 -1.535 -0.313
H 1.917 2.040 2.123
O 5.395 -0.542 2.295
C 0.162 -4.053 -1.060
H -4.205 3.725 -2.238
C -0.151 -3.056 -1.974
H -4.974 2.350 1.156
O 3.655 -1.111 0.967
O -2.320 0.185 -2.126
C 2.527 1.420 1.471
S 0.428 1.004 -0.228
H -5.469 0.589 -0.550
C 0.048 -3.762 0.292
C -3.431 3.069 -1.839
H -0.453 -2.225 1.714
C 1.694 0.294 0.858
H 0.273 -4.510 1.039
H 6.750 -0.895 0.768
O -2.969 1.383 -0.163
C -4.579 3.000 0.376
C 4.431 -0.025 1.463
H -3.018 2.481 -2.655
H 4.871 0.490 0.594
H -1.656 -0.491 -2.356
C -0.354 -2.489 0.671
B -2.174 0.508 -0.819
H 1.190 -0.260 1.653
H 7.085 -1.635 2.348

Frequencies (harmonic, cm-1): 18, 24, 32, 42, 50, 80, 80, 97, 109, 113, 122, 133, 176, 199, 204, 213, 219, 243, 264, 268, 280, 285, 301, 315, 337, 352, 367, 413, 414, 436, 437, 454, 468, 511, 522, 593, 598, 604, 636, 643, 665, 736, 760, 764, 786, 800, 832, 849, 863, 872, 896, 907, 922, 935, 936, 940, 968, 968, 985, 1014, 1019, 1037, 1050, 1060, 1062, 1070, 1083, 1114, 1118, 1130, 1148, 1167, 1179, 1182, 1188, 1195, 1204, 1226, 1232, 1253, 1267, 1276, 1286, 1294, 1300, 1322, 1337, 1340, 1359, 1362, 1390, 1400, 1403, 1404, 1404, 1427, 1470, 1474, 1476, 1478, 1489, 1495, 1496, 1498, 1502, 1507, 1509, 1510, 1510, 1523, 1530, 1618, 1640, 2949, 2990, 3021, 3029, 3040, 3040, 3045, 3056, 3076, 3104, 3114, 3116, 3117, 3126, 3126, 3128, 3143, 3147, 3155, 3179, 3189, 3202, 3218, 3517, 3544
Zero-point energy: 1061 kJ/mol
Entropy at 298.15 K (vibrations below 60 cm^-1 counted as 60): 682.9 J/(mol K)
Rotational constants (GHz): 0.392, 0.124, 0.102